A distorted molecule, computed positions (Å), displacements from the relaxed shape (Å), forces (meV/Å, ±9) and work on the way back, half of force times distance (meV). Atoms in the order of the SMILES, hydrogens last

C=C/C=C(/Br)C(=O)CC#N

atom,x (Å),y (Å),z (Å),dx (Å),dy (Å),dz (Å),Fx (meV/Å),Fy (meV/Å),Fz (meV/Å),work (meV)
C1,1.601,-3.069,0.737,0.097,-0.115,-0.047,-4250,7791,-609,640
C2,1.202,-1.543,0.704,0.123,0.158,0.142,-1672,-6593,-2292,786
C3,-0.257,-1.348,0.104,0.016,0.117,0.004,3824,-4642,1327,238
C4,-0.718,-0.174,-0.213,0.141,0.104,-0.048,-3994,-2661,-1400,386
Br5,-2.599,-0.421,-0.815,0.053,-0.113,-0.021,678,909,-72,33
C6,-0.104,1.040,-0.128,0.110,-0.016,-0.108,4029,3353,3025,-31
O7,0.945,1.225,0.555,0.106,0.038,-0.004,-1586,-835,-1632,97
C8,-0.827,2.217,-0.542,0.102,-0.037,0.092,2140,2568,-5864,208
C9,-0.072,3.516,-0.346,0.061,0.046,0.184,-2573,-5027,-416,232
N10,0.397,4.517,-0.548,-0.076,0.066,-0.079,1839,3739,-234,-63
H11,2.565,-3.027,0.991,0.057,0.125,-0.133,3656,-1362,918,42
H12,0.905,-3.871,0.577,0.054,-0.068,-0.056,128,-96,128,-3
H13,2.002,-0.787,0.670,0.274,0.069,-0.055,-839,-376,412,139
H14,-0.831,-2.379,-0.182,0.043,-0.027,-0.117,1435,2839,1108,72
H15,-1.663,2.209,-0.006,0.223,-0.189,0.124,-3849,321,2075,331
H16,-1.191,2.180,-1.771,-0.029,0.129,-0.092,1033,71,3528,173

Sum of the work: 3280 meV. Energy above the relaxed shape: 3677 meV